A relaxed molecule: computed positions (nm); atoms in no particular order

22
C6H13NOSi
H 0.1031 -0.3818 -0.0948
H 0.0508 -0.0808 -0.2937
H -0.0820 0.1213 0.3384
C 0.0450 0.0799 0.0726
H -0.1088 -0.2758 -0.1348
C -0.0262 0.1911 0.2752
C -0.1759 0.1766 0.0800
H 0.1400 0.0671 0.1233
H 0.2084 -0.1611 -0.2740
O 0.2483 -0.0727 -0.0420
H 0.0791 0.1846 0.3010
H -0.0635 0.0196 -0.1016
C 0.1401 -0.0632 -0.0982
H -0.2260 0.2587 0.1307
H -0.2356 0.0857 0.0923
H -0.0612 0.2921 0.2960
C 0.0288 0.0158 -0.0457
Si 0.0253 -0.3017 -0.1908
N -0.0431 0.1613 0.1346
H -0.1697 0.1999 -0.0261
C 0.1132 -0.1393 -0.2257
H 0.0099 -0.3773 -0.3167

Bonds of each atom but hydrogen, with their lengths:
C4: H8 0.1084, C17 0.1355, N19 0.1350
C6: H3 0.1095, H11 0.1086, H16 0.1089, N19 0.1447
C7: H14 0.1087, H15 0.1094, N19 0.1444, H20 0.1088
O10: C13 0.1223
C13: O10 0.1223, C17 0.1462, C21 0.1509
C17: C4 0.1355, H12 0.1080, C13 0.1462
Si18: H1 0.1473, H5 0.1476, C21 0.1879, H22 0.1477
N19: C4 0.1350, C6 0.1447, C7 0.1444
C21: H2 0.1093, H9 0.1090, C13 0.1509, Si18 0.1879

Double bonds: C4=C17, O10=C13

SMILES: CN(C)/C=C/C(=O)C[SiH3]

Atoms in the order of the SMILES: C7, N19, C6, C4, C17, C13, O10, C21, Si18